**Calculated electron affinities of radicals (isolated molecules, 298.15 K, from a machine-learned potential, ±0.5 kcal/mol)**

{"radical": "COCC([NH])O", "anion": "COCC([NH-])O", "electron_affinity_kcal_per_mol": 32.7}
{"radical": "COCC(N)[O]", "anion": "COCC(N)[O-]", "electron_affinity_kcal_per_mol": 53.2}
{"radical": "COCCC(C)[NH]", "anion": "COCCC(C)[NH-]", "electron_affinity_kcal_per_mol": 20.7}
{"radical": "CS(=O)(=O)[CH]C(N)CN", "anion": "CS(=O)(=O)[CH-]C(N)CN", "electron_affinity_kcal_per_mol": 51.5}
{"radical": "CS(=O)(=O)CC([NH])CN", "anion": "CS(=O)(=O)CC([NH-])CN", "electron_affinity_kcal_per_mol": 40.3}
{"radical": "CS(=O)(=O)CC(N)C[NH]", "anion": "CS(=O)(=O)CC(N)C[NH-]", "electron_affinity_kcal_per_mol": 39.5}
{"radical": "CSC(N)C[CH]C(=O)O", "anion": "CSC(N)C[CH-]C(=O)O", "electron_affinity_kcal_per_mol": 46.0}
{"radical": "CSC(N)CCC([O])=O", "anion": "CSC(N)CCC(=O)[O-]", "electron_affinity_kcal_per_mol": 84.6}
{"radical": "CSC(N)C[CH]C(C)=O", "anion": "CSC(N)C[CH-]C(C)=O", "electron_affinity_kcal_per_mol": 47.7}
{"radical": "[CH2]C(=O)CCC(N)SC", "anion": "[CH2-]C(=O)CCC(N)SC", "electron_affinity_kcal_per_mol": 47.3}
{"radical": "CSCC([NH])CC(C)=O", "anion": "CSCC([NH-])CC(C)=O", "electron_affinity_kcal_per_mol": 32.6}
{"radical": "CSCC(N)[CH]C(C)=O", "anion": "CSCC(N)[CH-]C(C)=O", "electron_affinity_kcal_per_mol": 47.2}
{"radical": "[CH2]C(=O)CC(N)CSC", "anion": "[CH2-]C(=O)CC(N)CSC", "electron_affinity_kcal_per_mol": 49.8}
{"radical": "CSCC([NH])CO", "anion": "CSCC([NH-])CO", "electron_affinity_kcal_per_mol": 36.2}
{"radical": "CSCC(N)C[O]", "anion": "CSCC(N)C[O-]", "electron_affinity_kcal_per_mol": 50.7}
{"radical": "CSCC([NH])O", "anion": "CSCC([NH-])O", "electron_affinity_kcal_per_mol": 39.8}
{"radical": "CSCC(N)[O]", "anion": "CSCC(N)[O-]", "electron_affinity_kcal_per_mol": 54.7}
{"radical": "N#CC([NH])CBr", "anion": "N#CC([NH-])CBr", "electron_affinity_kcal_per_mol": 52.3}
{"radical": "N#C[C](N)CC1CC1", "anion": "N#C[C-](N)CC1CC1", "electron_affinity_kcal_per_mol": 20.6}
{"radical": "N#CC([NH])CC1CC1", "anion": "N#CC([NH-])CC1CC1", "electron_affinity_kcal_per_mol": 38.8}